Calculated bond lengths and angles of CC(=O)/C=C/C=C/C=C\C1CCC1 (gas phase, atoms numbered as in the SMILES, hydrogens last)

| bond | length (Å) |
| --- | --- |
| C1-C2 | 1.510 |
| C2=O3 | 1.218 |
| C2-C4 | 1.473 |
| C4=C5 | 1.347 |
| C5-C6 | 1.442 |
| C6=C7 | 1.350 |
| C7-C8 | 1.446 |
| C8=C9 | 1.346 |
| C9-C10 | 1.483 |
| C10-C11 | 1.552 |
| C11-C12 | 1.543 |
| C12-C13 | 1.543 |
| C13-C10 | 1.552 |

| angle | value (degrees) |
| --- | --- |
| C1-C2-O3 | 121.0 |
| C1-C2-C4 | 119.2 |
| O3-C2-C4 | 119.8 |
| C2-C4-C5 | 124.4 |
| C4-C5-C6 | 123.8 |
| C5-C6-C7 | 123.0 |
| C6-C7-C8 | 123.1 |
| C7-C8-C9 | 126.1 |
| C8-C9-C10 | 127.6 |
| C9-C10-C11 | 118.2 |
| C9-C10-C13 | 118.3 |
| C11-C10-C13 | 87.3 |
| C10-C11-C12 | 88.5 |
| C11-C12-C13 | 87.9 |